**Electron affinities of radicals, computed (gas phase, 298.15 K, ±0.5 kcal/mol)**

radical: anion, electron affinity (kcal/mol)
- O=C([N]CF)OCO: O=C([N-]CF)OCO, 78.6
- O=C([N]CF)OCF: O=C([N-]CF)OCF, 79.1